## Bonds broken and formed (computed, isolated molecules, 298.15 K, bond dissociation enthalpies in kJ/mol, machine-learned potential, ±3 kJ/mol)

NCc1ncccc1Cc1ccccc1 + C -> Cc1cccnc1CN + Cc1ccccc1: ΔH 13 kJ/mol
  broken: C-C in NCc1ncccc1Cc1ccccc1 383, C-H in C 438
  formed: C-C in Cc1cccnc1CN 433, C-H in Cc1ccccc1 375

C#CCCC(=S)c1ccc(C#N)cc1 + C -> CCC(=S)c1ccc(C#N)cc1 + C#CC: ΔH 7 kJ/mol
  broken: C-C in C#CCCC(=S)c1ccc(C#N)cc1 253, C-H in C 438
  formed: C-C in CCC(=S)c1ccc(C#N)cc1 301, C-H in C#CC 383